Calculated reaction thermochemistry (gas phase, 298.15 K, ±0.5 to 1 kcal/mol)

reaction: ΔH (kcal/mol)
- CC(=O)c1nc2ccc(O)cc2[nH]1 + C (methane) ⇌ CC=O (acetaldehyde) + Cc1nc2ccc(O)cc2[nH]1: 11.1
- CC(=O)c1nc2ccc(O)cc2[nH]1 + O[N+](=O)[O-] (nitric acid) ⇌ CC(=O)c1nc2c([N+](=O)[O-])cc(O)cc2[nH]1 + O (water): -25.0
- CC(=O)c1nc2ccc(O)cc2[nH]1 + O (water) ⇌ CC(O)(O)c1nc2ccc(O)cc2[nH]1: -2.4
- CC(=O)c1nc2ccc(O)cc2[nH]1 + C (methane) ⇌ CC (ethane) + O=Cc1nc2ccc(O)cc2[nH]1: 11.0
- O=CCNC(=O)c1ccccc1 + NO (hydroxylamine) ⇌ O=C(NCC=NO)c1ccccc1 + O (water): -12.1
- O=CCNC(=O)c1ccccc1 + [H][H] (hydrogen) ⇌ O=C(NCCO)c1ccccc1: -18.1
- O=CCNC(=O)c1ccccc1 + ClCl (chlorine) ⇌ O=CC(Cl)NC(=O)c1ccccc1 + Cl (hydrogen chloride): -28.4
- O=CCNC(=O)c1ccccc1 + C (methane) ⇌ Cc1ccccc1 (toluene) + O=CCNC=O: 8.7
- C[Si](C)(C)C1=CCCC1c1ccc(C#N)cc1 + Cl (hydrogen chloride) ⇌ C[Si](C)(C)C1C(Cl)CCC1c1ccc(C#N)cc1: -11.6
- C[Si](C)(C)C1=CCCC1c1ccc(C#N)cc1 + ClCl (chlorine) ⇌ C[Si](C)(C)C1=CCCC1c1ccc(C#N)c(Cl)c1 + Cl (hydrogen chloride): -27.6
- C[Si](C)(C)C1=CCCC1c1ccc(C#N)cc1 + Br (hydrogen bromide) ⇌ C[Si](C)(C)C1C(Br)CCC1c1ccc(C#N)cc1: -13.7
- C[Si](C)(C)C1=CCCC1c1ccc(C#N)cc1 + O[N+](=O)[O-] (nitric acid) ⇌ C[Si](C)(C)C1=CCCC1c1ccc(C#N)c([N+](=O)[O-])c1 + O (water): -23.9
- COCC1NC1Cl + ClCl (chlorine) ⇌ COC(Cl)C1NC1Cl + Cl (hydrogen chloride): -33.1
- COCC1NC1Cl + C (methane) ⇌ CC1NC1Cl + COC (dimethyl ether): 4.8
- COCC1NC1Cl ⇌ COCC1=CN1 + Cl (hydrogen chloride): 53.1
- COCC1NC1Cl + ClCl (chlorine) ⇌ COCC1NC1(Cl)Cl + Cl (hydrogen chloride): -25.7
- C=CCc1cccc2ccccc12 (1-allylnaphthalene) + ClCl (chlorine) ⇌ C=CCc1cccc2cc(Cl)ccc12 + Cl (hydrogen chloride): -29.6
- C=CCc1cccc2ccccc12 (1-allylnaphthalene) + ClCl (chlorine) ⇌ C=CC(Cl)c1cccc2ccccc12 + Cl (hydrogen chloride): -27.6
- C=CCc1cccc2ccccc12 (1-allylnaphthalene) + BrBr (bromine) ⇌ BrCC(Br)Cc1cccc2ccccc12: -29.8
- C=CCc1cccc2ccccc12 (1-allylnaphthalene) + Cl (hydrogen chloride) ⇌ CC(Cl)Cc1cccc2ccccc12: -18.2
- Fc1cscc1F + ClCl (chlorine) ⇌ Fc1csc(Cl)c1F + Cl (hydrogen chloride): -23.2
- Fc1cscc1F + O[N+](=O)[O-] (nitric acid) ⇌ O=[N+]([O-])c1scc(F)c1F + O (water): -21.1